Computed conformers (isolated molecules, atoms numbered as in the SMILES, hydrogens last, from a machine-learned potential, ±0.4 kJ/mol):

**c1cc2c(cc1NC[C@H]1CCC[C@@H]3CSC[C@H]13)CCCC2**

| conformer | shape | ΔE (kJ/mol) |
| --- | --- | --- |
| 1 | C5-C6-N7-C8 -28°; C6-N7-C8-C9 -60°; N7-C8-C9-C10 176°; C8 on C9 axial; C14 on C13 equatorial; C16 on C17 axial | 0.00 |
| 2 | C5-C6-N7-C8 -14°; C6-N7-C8-C9 88°; N7-C8-C9-C10 64°; C8 on C9 axial; C14 on C13 equatorial; C16 on C17 axial | 0.89 |
| 3 | C5-C6-N7-C8 17°; C6-N7-C8-C9 173°; N7-C8-C9-C10 165°; C8 on C9 axial; C14 on C13 equatorial; C16 on C17 axial | 3.15 |
| 4 | C5-C6-N7-C8 -165°; C6-N7-C8-C9 173°; N7-C8-C9-C10 164°; C8 on C9 axial; C14 on C13 equatorial; C16 on C17 axial | 3.91 |
| 5 | C5-C6-N7-C8 15°; C6-N7-C8-C9 -179°; N7-C8-C9-C10 -70°; C8 on C9 axial; C14 on C13 equatorial; C16 on C17 axial | 10.82 |

**c1cc2c(cc1NCC1CCOCC1)CCCC2**

| conformer | shape | ΔE (kJ/mol) |
| --- | --- | --- |
| 1 | C5-C6-N7-C8 -25°; C6-N7-C8-C9 -62°; N7-C8-C9-C10 -60°; C8 on C9 equatorial | 0.00 |
| 2 | C5-C6-N7-C8 16°; C6-N7-C8-C9 -89°; N7-C8-C9-C10 174°; C8 on C9 equatorial | 1.61 |
| 3 | C5-C6-N7-C8 20°; C6-N7-C8-C9 178°; N7-C8-C9-C10 -173°; C8 on C9 equatorial | 2.11 |
| 4 | C5-C6-N7-C8 -163°; C6-N7-C8-C9 178°; N7-C8-C9-C10 -173°; C8 on C9 equatorial | 2.86 |
| 5 | C5-C6-N7-C8 16°; C6-N7-C8-C9 176°; N7-C8-C9-C10 60°; C8 on C9 equatorial | 5.58 |

**c1cc2c(cc1O[C@H]1CCCCCS1)NCC2**

| conformer | shape | ΔE (kJ/mol) |
| --- | --- | --- |
| 1 | C5-C6-O7-C8 1°; C6-O7-C8-C9 161° | 0.00 |
| 2 | C5-C6-O7-C8 177°; C6-O7-C8-C9 162° | 0.09 |
| 3 | C5-C6-O7-C8 -175°; C6-O7-C8-C9 156° | 5.68 |
| 4 | C5-C6-O7-C8 -91°; C6-O7-C8-C9 -69° | 10.20 |
| 5 | C5-C6-O7-C8 -61°; C6-O7-C8-C9 165° | 11.05 |

**c1cc2c(ccn2C[C@H]2CN[C@H]3NCNC[C@@H]23)nn1**

| conformer | shape | ΔE (kJ/mol) |
| --- | --- | --- |
| 1 | C6-N7-C8-C9 104°; N7-C8-C9-C10 175°; N11 on C12 axial; C9 on C17 equatorial | 0.00 |
| 2 | C6-N7-C8-C9 -59°; N7-C8-C9-C10 180°; N11 on C12 axial; C9 on C17 equatorial | 0.41 |
| 3 | C6-N7-C8-C9 73°; N7-C8-C9-C10 61°; N11 on C12 axial; C9 on C17 equatorial | 12.29 |
| 4 | C6-N7-C8-C9 76°; N7-C8-C9-C10 65°; N11 on C12 axial; C9 on C17 equatorial | 12.40 |
| 5 | C6-N7-C8-C9 108°; N7-C8-C9-C10 176°; N11 on C12 axial; C9 on C17 equatorial | 13.85 |

**c1cc2c(ccn2C[C@H]2CN[C@@H]3NCNC[C@@H]23)nn1**

| conformer | shape | ΔE (kJ/mol) |
| --- | --- | --- |
| 1 | C6-N7-C8-C9 -52°; N7-C8-C9-C10 177°; N11 on C12 equatorial; C9 on C17 equatorial | 0.00 |
| 2 | C6-N7-C8-C9 74°; N7-C8-C9-C10 63°; N11 on C12 equatorial; C9 on C17 equatorial | 0.87 |
| 3 | C6-N7-C8-C9 122°; N7-C8-C9-C10 176°; N11 on C12 equatorial; C9 on C17 equatorial | 2.76 |
| 4 | C6-N7-C8-C9 87°; N7-C8-C9-C10 60° | 10.67 |
| 5 | C6-N7-C8-C9 65°; N7-C8-C9-C10 -66° | 14.10 |

**c1cc2c(cn1)[C@H](CC[C@H]1C[C@H]3CCNC[C@H]3OCS1)CCO2**

| conformer | shape | ΔE (kJ/mol) |
| --- | --- | --- |
| 1 | C4-C7-C8-C9 46°; C7-C8-C9-C10 -86°; C8-C9-C10-C11 157° | 0.00 |
| 2 | C4-C7-C8-C9 165°; C7-C8-C9-C10 170°; C8-C9-C10-C11 163° | 2.14 |
| 3 | C4-C7-C8-C9 179°; C7-C8-C9-C10 -50°; C8-C9-C10-C11 175° | 2.36 |
| 4 | C4-C7-C8-C9 168°; C7-C8-C9-C10 169°; C8-C9-C10-C11 167° | 2.65 |
| 5 | C4-C7-C8-C9 173°; C7-C8-C9-C10 -179°; C8-C9-C10-C11 62° | 4.91 |